## Heats of reaction, calculated (gas phase, 298.15 K, ±3 kJ/mol)

reaction,heat of reaction (kJ/mol),Gibbs energy of reaction (kJ/mol)
C#CCc1cc(Cl)cc(C=C)c1 + Cl ⇌ C#CCc1cccc(C=C)c1 + ClCl,123,121
CC(C)C + Cc1cccc(OCCN)c1 ⇌ CC(C)(C)c1cccc(OCCN)c1 + C,-13,0
CCC(=O)OCOC + FC(F)F ⇌ COCOC(=O)CC(F)(F)F + C,-19,-11